Calculated conformers of N#C[C@@]1(/C=N/O)CCOC1 (isolated molecules, atoms numbered as in the SMILES, hydrogens last, machine-learned potential, ±0.4 kJ/mol)

conformer	shape	energy above the lowest (kJ/mol)
1	C2-C3-C4-N5 125°; C4-N5-O6-H12 180°	0.00
2	C2-C3-C4-N5 3°; C4-N5-O6-H12 180°	2.89
3	C2-C3-C4-N5 129°; C4-N5-O6-H12 179°	3.86
4	C2-C3-C4-N5 -123°; C4-N5-O6-H12 -179°	4.43